Calculated acidities of CC(=O)NCCC(C)O (gas phase, 298.15 K, ±2 kJ/mol)

ion formed: atom, deprotonation enthalpy (kJ/mol)
CC(=O)[N-]CCC(C)O: N, 1468.9
CC(=O)NCCC(C)[O-]: O, 1491.8
[CH2-]C(=O)NCCC(C)O: C, 1538.1